# Conformers, calculated (isolated molecules, atoms numbered as in the SMILES, hydrogens last, ±0.4 kJ/mol)

## C=C[C@H](OC(=O)C[S@@](C)=O)SC

| conformer | shape | ΔE (kJ/mol) |
| --- | --- | --- |
| 1 | C1-C2-C3-O4 7°; C2-C3-O4-C5 156°; C3-O4-C5-O6 -8°; O4-C5-C7-S8 -80°; C5-C7-S8-C9 -47° | 0.00 |
| 2 | C1-C2-C3-O4 8°; C2-C3-O4-C5 97°; C3-O4-C5-O6 -4°; O4-C5-C7-S8 -99°; C5-C7-S8-C9 -70° | 6.09 |
| 3 | C1-C2-C3-O4 2°; C2-C3-O4-C5 143°; C3-O4-C5-O6 -3°; O4-C5-C7-S8 76°; C5-C7-S8-C9 68° | 10.30 |
| 4 | C1-C2-C3-O4 8°; C2-C3-O4-C5 157°; C3-O4-C5-O6 -7°; O4-C5-C7-S8 -30°; C5-C7-S8-C9 -172° | 10.87 |
| 5 | C1-C2-C3-O4 7°; C2-C3-O4-C5 103°; C3-O4-C5-O6 -5°; O4-C5-C7-S8 -49°; C5-C7-S8-C9 -166° | 12.40 |

## C=C[C@H](OC(=O)C[S@](C)=O)[Si](C)(C)C

| conformer | shape | ΔE (kJ/mol) |
| --- | --- | --- |
| 1 | C1-C2-C3-O4 15°; C2-C3-O4-C5 84°; C3-O4-C5-O6 3°; O4-C5-C7-S8 90°; C5-C7-S8-C9 52° | 0.00 |
| 2 | C1-C2-C3-O4 9°; C2-C3-O4-C5 147°; C3-O4-C5-O6 -2°; O4-C5-C7-S8 -66°; C5-C7-S8-C9 84° | 2.91 |
| 3 | C1-C2-C3-O4 8°; C2-C3-O4-C5 138°; C3-O4-C5-O6 -1°; O4-C5-C7-S8 -91°; C5-C7-S8-C9 -74° | 3.15 |
| 4 | C1-C2-C3-O4 11°; C2-C3-O4-C5 141°; C3-O4-C5-O6 -3°; O4-C5-C7-S8 -106°; C5-C7-S8-C9 172° | 3.95 |
| 5 | C1-C2-C3-O4 -139°; C2-C3-O4-C5 143°; C3-O4-C5-O6 -1°; O4-C5-C7-S8 -93°; C5-C7-S8-C9 -74° | 4.28 |

## C=C[C@H](OC(=O)CS)B(O)O

| conformer | shape | ΔE (kJ/mol) |
| --- | --- | --- |
| 1 | C1-C2-C3-O4 -134°; C2-C3-O4-C5 173°; C3-O4-C5-O6 -7°; O4-C5-C7-S8 -85°; C5-C7-S8-H18 -65° | 0.00 |
| 2 | C1-C2-C3-O4 -136°; C2-C3-O4-C5 -79°; C3-O4-C5-O6 -2°; O4-C5-C7-S8 -79°; C5-C7-S8-H18 66° | 3.70 |
| 3 | C1-C2-C3-O4 -128°; C2-C3-O4-C5 -170°; C3-O4-C5-O6 -1°; O4-C5-C7-S8 -113°; C5-C7-S8-H18 -56° | 8.76 |
| 4 | C1-C2-C3-O4 -131°; C2-C3-O4-C5 80°; C3-O4-C5-O6 7°; O4-C5-C7-S8 90°; C5-C7-S8-H18 63° | 9.99 |
| 5 | C1-C2-C3-O4 -115°; C2-C3-O4-C5 -83°; C3-O4-C5-O6 0°; O4-C5-C7-S8 86°; C5-C7-S8-H18 -61° | 19.74 |

## C=C[C@H](OC(=O)CS)C(C)(C)C

| conformer | shape | ΔE (kJ/mol) |
| --- | --- | --- |
| 1 | C1-C2-C3-O4 -115°; C2-C3-O4-C5 91°; C3-O4-C5-O6 -1°; O4-C5-C7-S8 -94°; C5-C7-S8-H19 -61° | 0.00 |
| 2 | C1-C2-C3-O4 -127°; C2-C3-O4-C5 128°; C3-O4-C5-O6 -1°; O4-C5-C7-S8 -67°; C5-C7-S8-H19 67° | 1.14 |
| 3 | C1-C2-C3-O4 -117°; C2-C3-O4-C5 88°; C3-O4-C5-O6 1°; O4-C5-C7-S8 -71°; C5-C7-S8-H19 67° | 1.26 |
| 4 | C1-C2-C3-O4 3°; C2-C3-O4-C5 126°; C3-O4-C5-O6 -1°; O4-C5-C7-S8 -68°; C5-C7-S8-H19 66° | 1.95 |
| 5 | C1-C2-C3-O4 -116°; C2-C3-O4-C5 88°; C3-O4-C5-O6 1°; O4-C5-C7-S8 152°; C5-C7-S8-H19 39° | 2.11 |

## C=C[C@H](OC(=O)CS)C1CCC1

| conformer | shape | ΔE (kJ/mol) |
| --- | --- | --- |
| 1 | C1-C2-C3-O4 -128°; C2-C3-O4-C5 143°; C3-O4-C5-O6 -5°; O4-C5-C7-S8 -73°; C5-C7-S8-H19 67° | 0.00 |
| 2 | C1-C2-C3-O4 -126°; C2-C3-O4-C5 136°; C3-O4-C5-O6 1°; O4-C5-C7-S8 -151°; C5-C7-S8-H19 -41° | 1.01 |
| 3 | C1-C2-C3-O4 -127°; C2-C3-O4-C5 139°; C3-O4-C5-O6 0°; O4-C5-C7-S8 119°; C5-C7-S8-H19 54° | 1.33 |
| 4 | C1-C2-C3-O4 -114°; C2-C3-O4-C5 87°; C3-O4-C5-O6 1°; O4-C5-C7-S8 158°; C5-C7-S8-H19 35° | 2.04 |
| 5 | C1-C2-C3-O4 -8°; C2-C3-O4-C5 127°; C3-O4-C5-O6 0°; O4-C5-C7-S8 60°; C5-C7-S8-H19 -68° | 2.41 |

## C=C[C@H](OC(=O)CS)[S@](C)=O

| conformer | shape | ΔE (kJ/mol) |
| --- | --- | --- |
| 1 | C1-C2-C3-O4 -138°; C2-C3-O4-C5 155°; C3-O4-C5-O6 -17°; O4-C5-C7-S8 156°; C5-C7-S8-H18 46° | 0.00 |
| 2 | C1-C2-C3-O4 -136°; C2-C3-O4-C5 158°; C3-O4-C5-O6 -10°; O4-C5-C7-S8 -108°; C5-C7-S8-H18 44° | 0.39 |
| 3 | C1-C2-C3-O4 -4°; C2-C3-O4-C5 148°; C3-O4-C5-O6 -3°; O4-C5-C7-S8 155°; C5-C7-S8-H18 42° | 0.88 |
| 4 | C1-C2-C3-O4 -136°; C2-C3-O4-C5 144°; C3-O4-C5-O6 -9°; O4-C5-C7-S8 90°; C5-C7-S8-H18 63° | 1.22 |
| 5 | C1-C2-C3-O4 15°; C2-C3-O4-C5 90°; C3-O4-C5-O6 -1°; O4-C5-C7-S8 66°; C5-C7-S8-H18 -73° | 3.24 |